# Enthalpies of isomers, computed (gas phase, 298.15 K)

## C15H19N5O3S (±1.4 kJ/mol)

isomer: ΔH relative to the lowest isomer listed (kJ/mol)
O=C(N[C@@H]1CCCOC1)[C@@](O)(c1nc[nH]n1)[C@H]1CCc2ncsc21: 0
O=C(N[C@@H]1CCCOC1)[C@@](O)(c1nc[nH]n1)[C@@H]1CCc2ncsc21: 2
O=C(N[C@@H]1CCCOC1)[C@](O)(c1nc[nH]n1)[C@@H]1CCc2ncsc21: 4
O=C(N[C@@H]1CCCOC1)[C@](O)(c1nc[nH]n1)[C@H]1CCc2ncsc21: 6

## C5H9NO3 (±0.8 kJ/mol)

CC(=O)OCO/C=C\N: 0
CC(=O)OCO/C=C/N: 17

## C8H8FN5OS (±1.1 kJ/mol)

F/C(=C/c1ncon1)CCCc1nnsn1: 0
F/C(=C\c1ncon1)CCCc1nnsn1: 13

## C9H10ClNO2S (±3 kJ/mol)

C=Cc1cccc(S(=O)(=O)NCCl)c1: 0
C=CCNS(=O)(=O)c1cccc(Cl)c1: 19
CSC[C@@H](Cl)c1ccc([N+](=O)[O-])cc1: 173
O=[N+]([O-])c1ccc(CSCCCl)cc1: 175
C[S@@](=O)C[C@@H](N=O)c1ccc(Cl)cc1: 210

## C11H13N3 (±3 kJ/mol)

CC(C)(C)c1ncc2cnccc2n1: 0
CN(C)c1nc(-c2ccccc2)c[nH]1: 38
C=Cn1cnc2ccc(CC)c(N)c21: 50
C/N=C(\CCN)c1ccc(C#N)cc1: 101
N#CN1CCN(c2ccccc2)CC1: 120

## C10H14N2O (±2 kJ/mol)

CC(=O)NCc1cccc(CN)c1: 0
O=C(CC1CCCC1)c1c[nH]cn1: 33
CO[C@@H]1CCCc2ncncc2C1: 77
CC(C)(C)c1cccc(/C=N/O)n1: 166
COc1ccc(CNC2CC2)nc1: 211